# Conformers, calculated (gas phase, atoms numbered as in the SMILES, hydrogens last, machine-learned potential, ±0.004 eV)

## CN[C@@H]1O[C@@H](B(O)O)[C@H](S(C)(=O)=O)C[C@H]1F

conformer: shape | relative energy (eV)
1: C1-N2-C3-O4 -56°; O4-C5-B6-O7 11°; C5-B6-O7-H23 -3°; C5-B6-O8-H24 1°; C5-C9-S10-C11 93°; N2 on C3 axial; B6 on C5 equatorial; S10 on C9 equatorial; F16 on C15 axial; hydrogen bond O7-H···O4 2.09 Å; hydrogen bond O8-H···O12 1.96 Å | 0.000
2: C1-N2-C3-O4 -67°; O4-C5-B6-O7 72°; C5-B6-O7-H23 -179°; C5-B6-O8-H24 -9°; C5-C9-S10-C11 -77°; N2 on C3 axial; B6 on C5 equatorial; S10 on C9 equatorial; F16 on C15 axial | 0.293
3: C1-N2-C3-O4 -64°; O4-C5-B6-O7 53°; C5-B6-O7-H23 177°; C5-B6-O8-H24 -175°; C5-C9-S10-C11 -55°; N2 on C3 axial; B6 on C5 equatorial; S10 on C9 equatorial; F16 on C15 axial | 0.318
4: C1-N2-C3-O4 -65°; O4-C5-B6-O7 85°; C5-B6-O7-H23 -179°; C5-B6-O8-H24 178°; C5-C9-S10-C11 166° | 0.424

## O=C(N[C@@H]1CC[C@@H]2CCSCNC[C@@H]2C1)[C@H]1CCCCS1

1: O1-C2-N3-C4 0°; C2-N3-C4-C5 -162°; O1-C2-C16-C17 15° | 0.000
2: O1-C2-N3-C4 -4°; C2-N3-C4-C5 -73°; O1-C2-C16-C17 14° | 0.019
3: O1-C2-N3-C4 0°; C2-N3-C4-C5 -81°; O1-C2-C16-C17 86° | 0.022
4: O1-C2-N3-C4 6°; C2-N3-C4-C5 -160°; O1-C2-C16-C17 58° | 0.035
5: O1-C2-N3-C4 -4°; C2-N3-C4-C5 65°; O1-C2-C16-C17 10° | 0.058

## O=C(N[C@@H]1CC[C@@H]2CCSCNC[C@H]2C1)[C@@H]1CCCCS1

1: O1-C2-N3-C4 4°; C2-N3-C4-C5 -168°; O1-C2-C16-C17 -37° | 0.000
2: O1-C2-N3-C4 -179°; C2-N3-C4-C5 -75°; O1-C2-C16-C17 46°; N3 on C4 axial; C8 on C7 equatorial; C13 on C14 equatorial; C2 on C16 equatorial | 0.024
3: O1-C2-N3-C4 3°; C2-N3-C4-C5 -161°; O1-C2-C16-C17 -13° | 0.111
4: O1-C2-N3-C4 -1°; C2-N3-C4-C5 -76°; O1-C2-C16-C17 -78° | 0.166
5: O1-C2-N3-C4 4°; C2-N3-C4-C5 68°; O1-C2-C16-C17 -28° | 0.205

## O=C(N[C@@H]1CC[C@@H]2CCSCNC[C@H]2C1)[C@H]1CCCCS1

1: O1-C2-N3-C4 -2°; C2-N3-C4-C5 -160°; O1-C2-C16-C17 16°; N3 on C4 axial; C8 on C7 equatorial; C13 on C14 equatorial; C2 on C16 equatorial | 0.000
2: O1-C2-N3-C4 -3°; C2-N3-C4-C5 -116°; O1-C2-C16-C17 28° | 0.145
3: O1-C2-N3-C4 -1°; C2-N3-C4-C5 -157°; O1-C2-C16-C17 11° | 0.157
4: O1-C2-N3-C4 10°; C2-N3-C4-C5 -165°; O1-C2-C16-C17 98° | 0.198
5: O1-C2-N3-C4 -1°; C2-N3-C4-C5 -158°; O1-C2-C16-C17 17° | 0.213